## Computed conformers (gas phase, atoms numbered as in the SMILES, hydrogens last, machine-learned potential, ±0.4 kJ/mol)

### CC[C@@H](NC(=O)c1ccccc1)C1CC1

conformer	shape	ΔE (kJ/mol)
1	C1-C2-C3-N4 174°; C2-C3-N4-C5 -81°; C3-N4-C5-O6 5°; N4-C5-C7-C8 156°; C2-C3-C13-C14 94°	0.0
2	C1-C2-C3-N4 61°; C2-C3-N4-C5 -106°; C3-N4-C5-O6 5°; N4-C5-C7-C8 158°; C2-C3-C13-C14 88°	0.2
3	C1-C2-C3-N4 177°; C2-C3-N4-C5 -139°; C3-N4-C5-O6 -2°; N4-C5-C7-C8 -22°; C2-C3-C13-C14 -153°	5.2
4	C1-C2-C3-N4 57°; C2-C3-N4-C5 65°; C3-N4-C5-O6 -4°; N4-C5-C7-C8 24°; C2-C3-C13-C14 86°	5.4
5	C1-C2-C3-N4 56°; C2-C3-N4-C5 64°; C3-N4-C5-O6 0°; N4-C5-C7-C8 154°; C2-C3-C13-C14 85°	5.8

### Cc1cc(/C=N\O)cc([Si](C)(C)CB(O)O)c1

conformer	shape	ΔE (kJ/mol)
1	C3-C4-C5-N6 177°; C5-N6-O7-H23 -179°; C8-C9-Si10-C11 64°; C9-Si10-C13-B14 -62°; Si10-C13-B14-O15 68°	0.0
2	C3-C4-C5-N6 -164°; C5-N6-O7-H23 -177°; C8-C9-Si10-C11 176°; C9-Si10-C13-B14 49°; Si10-C13-B14-O15 -99°	5.5
3	C3-C4-C5-N6 -179°; C5-N6-O7-H23 180°; C8-C9-Si10-C11 20°; C9-Si10-C13-B14 -65°; Si10-C13-B14-O15 -100°	10.6
4	C3-C4-C5-N6 -2°; C5-N6-O7-H23 -179°; C8-C9-Si10-C11 4°; C9-Si10-C13-B14 -176°; Si10-C13-B14-O15 93°	17.8
5	C3-C4-C5-N6 178°; C5-N6-O7-H23 -180°; C8-C9-Si10-C11 -19°; C9-Si10-C13-B14 170°; Si10-C13-B14-O15 -97°	18.7